## Computed acidities (gas phase, 298.15 K, ±0.5 kcal/mol)

### C=Cc1cc2cccc(Br)c2[nH]1

ion formed,atom,deprotonation enthalpy (kcal/mol)
C=Cc1cc2cccc(Br)c2[n-]1,N,342.3

### CC(=O)Nc1cnn(C(F)(F)F)c1

ion formed,atom,deprotonation enthalpy (kcal/mol)
CC(=O)[N-]c1cnn(C(F)(F)F)c1,N,339.9
[CH2-]C(=O)Nc1cnn(C(F)(F)F)c1,C,363.1

### C#CC1CCN(OC)C1

ion formed,atom,deprotonation enthalpy (kcal/mol)
[C-]#CC1CCN(OC)C1,C,378.1

### CN(C=CCC#N)CC(C)(C)C

ion formed,atom,deprotonation enthalpy (kcal/mol)
CN(C=C[CH-]C#N)CC(C)(C)C,C,364.2